## Conformers (calculated, gas phase, atoms numbered as in the SMILES, hydrogens last, machine-learned potential, ±0.4 kJ/mol)

### CC(=O)Nc1ccnc(/C=N/c2nncs2)c1

conformer,shape,relative energy (kJ/mol)
1,C1-C2-N4-C5 178°; C2-N4-C5-C6 1°; N8-C9-C10-N11 -180°; C10-N11-C12-N13 26°,0.0
2,C1-C2-N4-C5 -178°; C2-N4-C5-C6 178°; N8-C9-C10-N11 -179°; C10-N11-C12-N13 28°,4.2
3,C1-C2-N4-C5 179°; C2-N4-C5-C6 180°; N8-C9-C10-N11 179°; C10-N11-C12-N13 26°,4.3
4,C1-C2-N4-C5 0°; C2-N4-C5-C6 -152°; N8-C9-C10-N11 -178°; C10-N11-C12-N13 30°,13.7
5,C1-C2-N4-C5 0°; C2-N4-C5-C6 31°; N8-C9-C10-N11 -177°; C10-N11-C12-N13 30°,15.3

### CC(=O)Nc1ccnc(/C=N\c2nncs2)c1

conformer,shape,relative energy (kJ/mol)
1,C1-C2-N4-C5 178°; C2-N4-C5-C6 0°; N8-C9-C10-N11 146°; C10-N11-C12-N13 84°,0.0
2,C1-C2-N4-C5 179°; C2-N4-C5-C6 178°; N8-C9-C10-N11 -152°; C10-N11-C12-N13 63°,4.2
3,C1-C2-N4-C5 179°; C2-N4-C5-C6 -176°; N8-C9-C10-N11 -29°; C10-N11-C12-N13 -66°,7.8
4,C1-C2-N4-C5 -178°; C2-N4-C5-C6 176°; N8-C9-C10-N11 31°; C10-N11-C12-N13 64°,7.9
5,C1-C2-N4-C5 -175°; C2-N4-C5-C6 1°; N8-C9-C10-N11 35°; C10-N11-C12-N13 62°,8.9

### O=C(O)CNc1nn[nH]n1

conformer,shape,relative energy (kJ/mol)
1,O1-C2-O3-H11 1°; O1-C2-C4-N5 11°; C2-C4-N5-C6 -163°; C4-N5-C6-N7 165°,0.0
2,O1-C2-O3-H11 -1°; O1-C2-C4-N5 7°; C2-C4-N5-C6 71°; C4-N5-C6-N7 22°,0.1
3,O1-C2-O3-H11 0°; O1-C2-C4-N5 8°; C2-C4-N5-C6 70°; C4-N5-C6-N7 -163°,0.1
4,O1-C2-O3-H11 -1°; O1-C2-C4-N5 -11°; C2-C4-N5-C6 162°; C4-N5-C6-N7 17°,0.5
5,O1-C2-O3-H11 -2°; O1-C2-C4-N5 171°; C2-C4-N5-C6 -67°; C4-N5-C6-N7 -20°,6.3